## Effects of one substituent, calculated (gas phase, 298.15 K, from a machine-learned potential, ±2 kJ/mol)

### Bond dissociation enthalpy

| substituent | molecule | product | bond dissociation enthalpy (kJ/mol) |
| --- | --- | --- | --- |
| methyl | Cc1cccc(CCC(N)=O)c1 | Cc1cccc([CH]CC(N)=O)c1 + [H] | 367.6 |
| methoxy | COc1cccc(CCC(N)=O)c1 | COc1cccc([CH]CC(N)=O)c1 + [H] | 367.6 |
| dimethylamino | CN(C)c1cccc(CCC(N)=O)c1 | CN(C)c1cccc([CH]CC(N)=O)c1 + [H] | 368.4 |
| H | NC(=O)CCc1ccccc1 | NC(=O)C[CH]c1ccccc1 + [H] | 368.4 |
| amino | NC(=O)CCc1cccc(N)c1 | NC(=O)C[CH]c1cccc(N)c1 + [H] | 368.4 |
| tert-butyl | CC(C)(C)c1cccc(CCC(N)=O)c1 | CC(C)(C)c1cccc([CH]CC(N)=O)c1 + [H] | 369.0 |
| ethyl | CCc1cccc(CCC(N)=O)c1 | CCc1cccc([CH]CC(N)=O)c1 + [H] | 369.0 |
| carbamoyl | NC(=O)CCc1cccc(C(N)=O)c1 | NC(=O)C[CH]c1cccc(C(N)=O)c1 + [H] | 370.2 |
| fluoro | NC(=O)CCc1cccc(F)c1 | NC(=O)C[CH]c1cccc(F)c1 + [H] | 370.4 |
| phenyl | NC(=O)CCc1cccc(-c2ccccc2)c1 | NC(=O)C[CH]c1cccc(-c2ccccc2)c1 + [H] | 370.9 |
| ethynyl | C#Cc1cccc(CCC(N)=O)c1 | C#Cc1cccc([CH]CC(N)=O)c1 + [H] | 370.9 |
| chloro | NC(=O)CCc1cccc(Cl)c1 | NC(=O)C[CH]c1cccc(Cl)c1 + [H] | 370.9 |
| mercapto | NC(=O)CCc1cccc(S)c1 | NC(=O)C[CH]c1cccc(S)c1 + [H] | 371.4 |
| hydroxy | NC(=O)CCc1cccc(O)c1 | NC(=O)C[CH]c1cccc(O)c1 + [H] | 371.4 |
| methylthio | CSc1cccc(CCC(N)=O)c1 | CSc1cccc([CH]CC(N)=O)c1 + [H] | 371.7 |
| acetyl | CC(=O)c1cccc(CCC(N)=O)c1 | CC(=O)c1cccc([CH]CC(N)=O)c1 + [H] | 373.2 |
| isopropyl | CC(C)c1cccc(CCC(N)=O)c1 | CC(C)c1cccc([CH]CC(N)=O)c1 + [H] | 374.2 |
| nitro | NC(=O)CCc1cccc([N+](=O)[O-])c1 | NC(=O)C[CH]c1cccc([N+](=O)[O-])c1 + [H] | 375.9 |
| methylsulfonyl | CS(=O)(=O)c1cccc(CCC(N)=O)c1 | CS(=O)(=O)c1cccc([CH]CC(N)=O)c1 + [H] | 376.1 |
| acetoxy | CC(=O)Oc1cccc(CCC(N)=O)c1 | CC(=O)Oc1cccc([CH]CC(N)=O)c1 + [H] | 378.5 |

### Deprotonation enthalpy

| substituent | molecule | product | deprotonation enthalpy (kJ/mol) |
| --- | --- | --- | --- |
| nitro | O=C(O)N1CC([N+](=O)[O-])CC1=O | O=C(O)N1C[C-]([N+](=O)[O-])CC1=O | 1400.9 |
| formyl | O=CC1CC(=O)N(C(=O)O)C1 | O=C[C-]1CC(=O)N(C(=O)O)C1 | 1434.6 |
| acetyl | CC(=O)C1CC(=O)N(C(=O)O)C1 | CC(=O)[C-]1CC(=O)N(C(=O)O)C1 | 1451.9 |
| carboxy | O=C(O)C1CC(=O)N(C(=O)O)C1 | O=C(O)[C-]1CC(=O)N(C(=O)O)C1 | 1454.5 |
| methylsulfonyl | CS(=O)(=O)C1CC(=O)N(C(=O)O)C1 | CS(=O)(=O)[C-]1CC(=O)N(C(=O)O)C1 | 1456.3 |
| methoxycarbonyl | COC(=O)C1CC(=O)N(C(=O)O)C1 | COC(=O)[C-]1CC(=O)N(C(=O)O)C1 | 1467.8 |
| cyano | N#CC1CC(=O)N(C(=O)O)C1 | N#C[C-]1CC(=O)N(C(=O)O)C1 | 1471.8 |
| carbamoyl | NC(=O)C1CC(=O)N(C(=O)O)C1 | NC(=O)[C-]1CC(=O)N(C(=O)O)C1 | 1483.2 |

### Exchange of bromine for amino with N

| substituent | molecule | product | reaction enthalpy (kJ/mol) |
| --- | --- | --- | --- |
| 2-oxopropyl | CC(=O)CCCC(Br)c1ccco1 | CC(=O)CCCC(N)c1ccco1 + Br | 17.0 |
| dimethylphosphino | CP(C)CCC(Br)c1ccco1 | CP(C)CCC(N)c1ccco1 + Br | 17.8 |
| H | CCC(Br)c1ccco1 | CCC(N)c1ccco1 + Br | 18.1 |
| methyl | CCCC(Br)c1ccco1 | CCCC(N)c1ccco1 + Br | 18.4 |
| methoxymethyl | COCCCC(Br)c1ccco1 | COCCCC(N)c1ccco1 + Br | 22.6 |
| 4-methoxyphenyl | COc1ccc(CCC(Br)c2ccco2)cc1 | COc1ccc(CCC(N)c2ccco2)cc1 + Br | 24.3 |